Proton affinities of COC(C)=NO, calculated (isolated molecules, 298.15 K, ±1.8 kJ/mol)

ion formed	atom	proton affinity (kJ/mol)
COC(C)=[NH+]O	N	886
COC(C)=N[OH2+]	O	782
C[OH+]C(C)=NO	O	766